Conformers (computed, isolated molecules, atoms numbered as in the SMILES, hydrogens last, machine-learned potential, ±0.4 kJ/mol)

C=C/C=C/C=C/C=C\[Si](C)(C)C:

conformer,shape,energy above the lowest (kJ/mol)
1,C1-C2-C3-C4 -180°; C3-C4-C5-C6 180°; C5-C6-C7-C8 180°; C7-C8-Si9-C10 -61°,0.00
2,C1-C2-C3-C4 180°; C3-C4-C5-C6 -23°; C5-C6-C7-C8 180°; C7-C8-Si9-C10 -61°,12.70
3,C1-C2-C3-C4 27°; C3-C4-C5-C6 -179°; C5-C6-C7-C8 -179°; C7-C8-Si9-C10 179°,13.05
4,C1-C2-C3-C4 -180°; C3-C4-C5-C6 -179°; C5-C6-C7-C8 -39°; C7-C8-Si9-C10 -31°,15.26

C=C/C=C/C=C\C=C/[Si](C)(C)C:

conformer,shape,energy above the lowest (kJ/mol)
1,C1-C2-C3-C4 180°; C3-C4-C5-C6 -180°; C5-C6-C7-C8 179°; C7-C8-Si9-C10 62°,0.00
2,C1-C2-C3-C4 179°; C3-C4-C5-C6 174°; C5-C6-C7-C8 -56°; C7-C8-Si9-C10 -134°,12.21
3,C1-C2-C3-C4 -28°; C3-C4-C5-C6 179°; C5-C6-C7-C8 -180°; C7-C8-Si9-C10 178°,12.99

CC(=O)N[C@H]1CCN(Cl)C(=O)C1:

conformer,shape,energy above the lowest (kJ/mol)
1,C1-C2-N4-C5 174°; C2-N4-C5-C6 74°,0.00
2,C1-C2-N4-C5 -178°; C2-N4-C5-C6 74°,2.26
3,C1-C2-N4-C5 174°; C2-N4-C5-C6 155°,6.54
4,C1-C2-N4-C5 -176°; C2-N4-C5-C6 -62°,8.23
5,C1-C2-N4-C5 -176°; C2-N4-C5-C6 -59°,15.26

C=C[C@H](Cl)Cc1ccc(F)cc1:

conformer,shape,energy above the lowest (kJ/mol)
1,C1-C2-C3-Cl4 -121°; C2-C3-C5-C6 -68°; C3-C5-C6-C7 -82°,0.00
2,C1-C2-C3-Cl4 -118°; C2-C3-C5-C6 -173°; C3-C5-C6-C7 -97°,1.19
3,C1-C2-C3-Cl4 -122°; C2-C3-C5-C6 54°; C3-C5-C6-C7 -90°,1.76
4,C1-C2-C3-Cl4 4°; C2-C3-C5-C6 -170°; C3-C5-C6-C7 -94°,4.03
5,C1-C2-C3-Cl4 123°; C2-C3-C5-C6 -174°; C3-C5-C6-C7 -99°,4.36

C(=N/[C@H]1C[C@@H]2Cc3ccccc3C[C@@H]2C1)/c1ccc[nH]1:

conformer,shape,energy above the lowest (kJ/mol)
1,C1-N2-C3-C4 89°; N2-C1-C16-C17 -13°,0.00
2,C1-N2-C3-C4 98°; N2-C1-C16-C17 -15°,1.72
3,C1-N2-C3-C4 162°; N2-C1-C16-C17 11°,4.54
4,C1-N2-C3-C4 162°; N2-C1-C16-C17 -170°,4.69

C(=N\C1C[C@H]2Cc3ccccc3C[C@@H]2C1)/c1ccc[nH]1:

conformer,shape,energy above the lowest (kJ/mol)
1,C1-N2-C3-C4 119°; N2-C1-C16-C17 -179°,0.00
2,C1-N2-C3-C4 118°; N2-C1-C16-C17 180°,0.05
3,C1-N2-C3-C4 -126°; N2-C1-C16-C17 -180°,0.24